**Computed enthalpies of isomers (gas phase, 298.15 K)**

**C11H19F2N3O3 (±3 kJ/mol)**

isomer: enthalpy above the lowest of these (kJ/mol)
CN(C)[C@@H]1[C@@H](NOCC(F)F)OCC[C@@]1(C#N)CO: 286
C[C@@]12CCCC[C@H]1N[C@@H](N(N)C(F)F)O[C@H]2C(=O)O: 0

**C10H15NO2S (±3 kJ/mol)**

CSCOCOCc1ccc(N)cc1: 1
CC(C)(C)c1cnccc1S(C)(=O)=O: 0

**C14H20F2N4O3S (±1.4 kJ/mol)**

CC(C)(C)[C@H]1C[C@H](/N=N\c2cnc(O)c(S(=O)(=O)CC(F)F)n2)C1: 39
CC(C)(C)[C@H]1C[C@H](/N=N/c2cnc(O)c(S(=O)(=O)CC(F)F)n2)C1: 4
CC(C)(C)[C@H]1C[C@@H](/N=N/c2cnc(O)c(S(=O)(=O)CC(F)F)n2)C1: 0

**C12H14O3 (±3 kJ/mol)**

C=CCOC(=O)OCCc1ccccc1: 84
O=C(Oc1ccccc1)[C@@H]1CCCCO1: 67
CC(=O)Oc1cc(C=O)ccc1C(C)C: 22
CCc1cc(C(C)=O)cc(C(=O)OC)c1: 0

**C6H10BF3O2 (±2 kJ/mol)**

OB(O)[C@@H]1C[C@@H](F)C[C@H]1C(F)F: 32
OB(O)[C@@H]1CC[C@@H](C(F)(F)F)C1: 0

**C13H22N2OSi (±1.1 kJ/mol)**

CC(C)c1cccc(N[Si](C)(C)C)c1/C=N\O: 13
CC(C)c1cccc(N[Si](C)(C)C)c1/C=N/O: 0